Reaction enthalpies from bond strengths (calculated, gas phase, 298.15 K, bond dissociation enthalpies in kcal/mol, from a machine-learned potential, ±0.5 kcal/mol)

C=C(C)CC(=O)NO + Cl → O=C(CCl)NO + C=CC
Broken: C-C in C=C(C)CC(=O)NO 94.9, Cl-H in Cl 103.0
Formed: C-Cl in O=C(CCl)NO 78.3, C-H in C=CC 107.6
ΔH = 197.9 - 185.9 = 12.0 kcal/mol

CC(=O)CCC(=O)NO + C → CCC(=O)NO + CC(C)=O
Broken: C-C in CC(=O)CCC(=O)NO 83.2, C-H in C 104.7
Formed: C-C in CCC(=O)NO 85.9, C-H in CC(C)=O 96.4
ΔH = 187.9 - 182.3 = 5.6 kcal/mol